Computed enthalpies of homolysis (gas phase, 298.15 K, some bonds left out, ±0.5 kcal/mol)

**Cc1n[nH]cc1C#N**

bond: radicals formed | enthalpy of homolysis (kcal/mol)
C-C: methyl radical, [CH3] + N#Cc1[c]n[nH]c1 | 112.5
C-H: [CH2]c1n[nH]cc1C#N + hydrogen atom, [H] | 92.6
C-H: Cc1n[nH][c]c1C#N + hydrogen atom, [H] | 120.6

**Cc1n[nH]nc1Br**

C-C: methyl radical, [CH3] + Brc1[c]n[nH]n1 | 114.6
C-Br: Cc1[c]n[nH]n1 + bromine atom, [Br] | 86.4
C-H: [CH2]c1n[nH]nc1Br + hydrogen atom, [H] | 92.8
N-H: CC1=N[N]N=C1Br + hydrogen atom, [H] | 105.2

**Cc1n[nH]nc1C#N**

C-C: methyl radical, [CH3] + N#Cc1[c]n[nH]n1 | 115.0
C-C: Cc1[c]n[nH]n1 + [C]#N | 138.4
C-H: [CH2]c1n[nH]nc1C#N + hydrogen atom, [H] | 93.0
N-H: CC1=N[N]N=C1C#N + hydrogen atom, [H] | 110.6